## Reaction enthalpies from bond strengths (calculated, isolated molecules, 298.15 K, bond dissociation enthalpies in kJ/mol, ±2 kJ/mol)

CC(=O)C(C)(C)CF + water, O → acetic acid, CC(=O)O + CC(C)CF: ΔH -35 kJ/mol
  broken: C-C in CC(=O)C(C)(C)CF 332, O-H in water, O 496
  formed: C-O in acetic acid, CC(=O)O 457, C-H in CC(C)CF 406

CC(=O)CC(C)(C)Br + hydrogen bromide, Br → bromomethane, CBr + CC(=O)CC(C)Br: ΔH 31 kJ/mol
  broken: C-C in CC(=O)CC(C)(C)Br 367, Br-H in hydrogen bromide, Br 365
  formed: C-Br in bromomethane, CBr 294, C-H in CC(=O)CC(C)Br 407

CC(=O)CC(C)(C)N + hydrogen chloride, Cl → CC(=O)CC(C)(N)CCl + hydrogen, [H][H]: ΔH 59 kJ/mol
  broken: C-H in CC(=O)CC(C)(C)N 425, Cl-H in hydrogen chloride, Cl 431
  formed: C-Cl in CC(=O)CC(C)(N)CCl 362, H-H in hydrogen, [H][H] 435

CC(=O)CC(C)(C)O + hydrogen chloride, Cl → CC(C)(O)CC(=O)CCl + hydrogen, [H][H]: ΔH 83 kJ/mol
  broken: C-H in CC(=O)CC(C)(C)O 403, Cl-H in hydrogen chloride, Cl 431
  formed: C-Cl in CC(C)(O)CC(=O)CCl 316, H-H in hydrogen, [H][H] 435

CC(=O)NC(C)(C)CS + hydrogen sulfide, S → methanethiol, CS + CC(C)(CS)NC=O: ΔH 44 kJ/mol
  broken: C-C in CC(=O)NC(C)(C)CS 367, S-H in hydrogen sulfide, S 380
  formed: C-S in methanethiol, CS 311, C-H in CC(C)(CS)NC=O 392

CC(=O)NCC(C)(C)F + hydrogen chloride, Cl → CC(=O)NCCl + CC(C)F: ΔH 55 kJ/mol
  broken: C-C in CC(=O)NCC(C)(C)F 357, Cl-H in hydrogen chloride, Cl 431
  formed: C-Cl in CC(=O)NCCl 323, C-H in CC(C)F 410

CC(=O)NCC(C)(C)N + water, O → CC(=O)NCO + CC(C)N: ΔH 53 kJ/mol
  broken: C-C in CC(=O)NCC(C)(C)N 327, O-H in water, O 496
  formed: C-O in CC(=O)NCO 389, C-H in CC(C)N 381

CC(=O)NCC(C)(C)O + hydrogen, [H][H] → 2-propanol, CC(C)O + N-methylacetamide, CNC(C)=O: ΔH -7 kJ/mol
  broken: C-C in CC(=O)NCC(C)(C)O 343, H-H in hydrogen, [H][H] 435
  formed: C-H in 2-propanol, CC(C)O 393, C-H in N-methylacetamide, CNC(C)=O 392